Calculated positions (nm) and forces (kJ/mol/nm, ±9), one bond to hydrogen stretched or pressed. Atoms in the order of the SMILES, hydrogens last

molecule                            bond     relaxed length (nm)  length (nm)  force on H, away from its neighbour (kJ/mol/nm)  energy above the relaxed shape (kJ/mol)
COCC(=O)CC(=O)c1cccs1               C10–H21  0.1079               0.1403       -4697                                            102.4
FC(F)(F)O/C=C\P                     P8–H12   0.1409               0.1550       -2059                                            16.3
CC#CCC[N+](=O)[O-]                  C5–H15   0.1087               0.1001       3645                                             14.6
OC[C@H]1CC[C@@H](Oc2ccccc2)C1       C14–H30  0.1090               0.1003       3543                                             14.1
O=C(/C=C(\O)C1CCC1)Cc1cccs1         C10–H25  0.1091               0.1004       3561                                             14.3
CS(=O)(=O)CNC(=O)[C@H](N)Cc1ccccc1  C5–H21   0.1087               0.1196       -2612                                            15.7
COC(=O)Cc1cccc(OO)c1                C1–H15   0.1087               0.0956       6244                                             35.8

COCC(=O)CC(=O)c1cccs1:

atom x y z Fx Fy Fz
C1 0.2102 0.1790 -0.0020 14 -23 1
O2 0.1798 0.0519 -0.0558 3 25 6
C3 0.2572 -0.0505 0.0019 -17 -3 -6
C4 0.1814 -0.1814 -0.0066 -17 8 25
O5 0.2387 -0.2873 0.0020 -2 -3 -8
C6 0.0315 -0.1707 -0.0256 42 -19 7
C7 -0.0293 -0.0755 0.0753 67 -33 11
O8 0.0230 -0.0581 0.1840 -27 12 -13
C9 -0.1546 -0.0082 0.0401 132 -214 -217
C10 -0.2303 -0.0178 -0.0743 1010 -2339 -3164
C11 -0.3468 0.0624 -0.0691 -67 -80 -231
C12 -0.3564 0.1310 0.0492 56 -49 -26
S13 -0.2260 0.0987 0.1542 -10 -12 -36
H14 0.3150 0.2050 -0.0187 -10 -1 0
H15 0.1468 0.2512 -0.0526 -10 11 -12
H16 0.1892 0.1810 0.1053 4 -3 0
H17 0.3537 -0.0618 -0.0480 13 -1 -5
H18 0.2745 -0.0314 0.1083 2 1 7
H19 -0.0119 -0.2699 -0.0131 2 10 -6
H20 0.0118 -0.1358 -0.1270 6 -2 24
H21 -0.1957 -0.0986 -0.1836 -1180 2709 3651
H22 -0.4196 0.0692 -0.1483 -1 3 0
H23 -0.4343 0.1990 0.0793 -12 4 -11

FC(F)(F)O/C=C\P:

atom x y z Fx Fy Fz
F1 0.1414 0.1891 0.1361 6 -14 -15
C2 0.1717 0.1028 0.0390 -5 41 16
F3 0.1887 0.1741 -0.0724 -1 -5 -1
F4 0.2852 0.0434 0.0691 9 -4 -2
O5 0.0775 0.0076 0.0246 -33 7 -8
C6 -0.0497 0.0529 -0.0076 55 11 24
C7 -0.1495 -0.0340 -0.0175 1 -22 -21
P8 -0.1395 -0.2111 0.0210 1827 -357 -715
H9 -0.0588 0.1592 -0.0239 -3 -10 1
H10 -0.2466 0.0069 -0.0415 -6 -8 -10
H11 -0.2089 -0.2557 -0.0935 32 9 -22
H12 0.0011 -0.2376 -0.0387 -1885 352 750

CC#CCC[N+](=O)[O-]:

atom x y z Fx Fy Fz
C1 0.2069 -0.0279 0.2120 16 -11 2
C2 0.1265 0.0182 0.0993 -19 12 -27
C3 0.0612 0.0561 0.0053 28 6 21
C4 -0.0221 0.0965 -0.1078 55 -46 40
C5 -0.1610 0.0353 -0.1006 1897 -936 2725
N6 -0.1529 -0.1139 -0.1071 23 -44 94
O7 -0.2120 -0.1774 -0.0213 11 -1 -35
O8 -0.0886 -0.1618 -0.1992 -12 6 -6
H9 0.2040 0.0439 0.2937 -6 -1 -2
H10 0.3106 -0.0412 0.1819 -5 0 4
H11 0.1696 -0.1232 0.2488 -1 6 1
H12 -0.0337 0.2048 -0.1093 -6 18 -3
H13 0.0250 0.0670 -0.2015 -15 5 11
H14 -0.2121 0.0585 -0.0080 40 -17 51
H15 -0.2162 0.0625 -0.1795 -2004 1001 -2876

OC[C@H]1CC[C@@H](Oc2ccccc2)C1:

atom x y z Fx Fy Fz
O1 -0.2333 0.1488 -0.0600 -2 9 7
C2 -0.2333 0.2231 0.0605 -14 -10 -15
C3 -0.1236 0.1830 0.1582 -3 -43 -31
C4 -0.1241 0.0317 0.1907 0 11 11
C5 0.0223 -0.0129 0.1829 -18 18 -1
C6 0.0812 0.0774 0.0751 -45 -30 -60
O7 0.0333 0.0407 -0.0550 12 -14 -5
C8 0.0774 -0.0754 -0.1117 13 -31 -1
C9 0.1838 -0.1510 -0.0633 -16 37 -10
C10 0.2223 -0.2662 -0.1318 11 -20 3
C11 0.1559 -0.3064 -0.2467 -8 4 -9
C12 0.0493 -0.2300 -0.2940 24 -44 -16
C13 0.0100 -0.1154 -0.2271 -10 44 26
C14 0.0190 0.2127 0.1054 -1827 -1480 -2405
H15 -0.1428 0.1223 -0.0799 5 3 3
H16 -0.2240 0.3301 0.0389 0 -3 3
H17 -0.3309 0.2071 0.1066 -3 4 -1
H18 -0.1405 0.2410 0.2491 9 11 10
H19 -0.1826 -0.0210 0.1154 -7 -2 -5
H20 -0.1684 0.0107 0.2879 4 -1 -8
H21 0.0743 0.0081 0.2766 9 0 12
H22 0.0341 -0.1188 0.1609 0 -10 -3
H23 0.1903 0.0803 0.0737 0 3 1
H24 0.2368 -0.1219 0.0260 1 -5 3
H25 0.3050 -0.3245 -0.0938 -7 2 -6
H26 0.1863 -0.3960 -0.2989 -2 8 6
H27 -0.0035 -0.2602 -0.3834 -1 3 4
H28 -0.0727 -0.0553 -0.2625 -1 -4 0
H29 0.0197 0.2772 0.0175 -39 -46 -39
H30 0.0738 0.2575 0.1765 1912 1586 2527

O=C(/C=C(\O)C1CCC1)Cc1cccs1:

atom x y z Fx Fy Fz
O1 0.0155 -0.1397 -0.2325 -7 -30 14
C2 0.0670 -0.0428 -0.1752 -79 1 -39
C3 0.0666 -0.0286 -0.0319 5 -28 8
C4 0.0103 -0.1241 0.0474 17 -1 -4
O5 -0.0475 -0.2324 -0.0028 3 5 -7
C6 0.0093 -0.1178 0.1957 -7 17 -2
C7 0.0676 -0.2385 0.2738 15 0 15
C8 -0.0457 -0.2208 0.3772 14 25 8
C9 -0.1246 -0.1429 0.2699 -5 34 3
C10 0.1321 0.0665 -0.2579 -3158 -426 -1074
C11 0.0558 0.1951 -0.2458 -102 -18 -40
C12 -0.0692 0.2228 -0.2942 41 5 23
C13 -0.1139 0.3533 -0.2600 -25 -7 -19
C14 -0.0224 0.4223 -0.1859 25 13 23
S15 0.1183 0.3288 -0.1579 -4 13 5
H16 0.1113 0.0584 0.0136 3 14 5
H17 -0.0388 -0.2248 -0.1013 -2 1 -3
H18 0.0551 -0.0246 0.2284 -3 -11 2
H19 0.0546 -0.3300 0.2164 2 -1 -5
H20 0.1706 -0.2305 0.3076 -12 -5 -1
H21 -0.0911 -0.3106 0.4181 -9 -15 8
H22 -0.0150 -0.1558 0.4590 -3 -8 -17
H23 -0.1879 -0.2091 0.2113 -6 -9 -6
H24 -0.1813 -0.0552 0.3004 8 -18 -2
H25 0.2266 0.0792 -0.2266 3351 460 1113
H26 0.1342 0.0328 -0.3613 -63 -2 1
H27 -0.1266 0.1517 -0.3517 -7 -4 -6
H28 -0.2094 0.3941 -0.2894 4 2 3
H29 -0.0296 0.5225 -0.1472 2 -9 -6

CS(=O)(=O)CNC(=O)[C@H](N)Cc1ccccc1:

atom x y z Fx Fy Fz
C1 0.0871 0.0579 0.2539 5 5 14
S2 -0.0401 0.1736 0.2929 73 20 -7
O3 -0.1645 0.1026 0.3018 18 29 -21
O4 0.0037 0.2564 0.4015 -15 -12 4
C5 -0.0482 0.2790 0.1480 2136 913 -341
N6 -0.0900 0.2086 0.0313 63 48 51
C7 -0.0022 0.1707 -0.0645 33 -4 -24
O8 0.1177 0.1931 -0.0585 -3 -11 -23
C9 -0.0663 0.1021 -0.1854 -14 12 1
N10 -0.2010 0.0563 -0.1530 13 10 0
C11 0.0282 -0.0042 -0.2437 2 9 -15
C12 0.0467 -0.1231 -0.1535 11 -16 26
C13 -0.0404 -0.2321 -0.1598 -2 3 -20
C14 -0.0258 -0.3405 -0.0738 -9 21 -24
C15 0.0772 -0.3419 0.0194 26 -3 17
C16 0.1657 -0.2347 0.0256 -31 -14 -9
C17 0.1504 -0.1261 -0.0598 1 24 -20
H18 0.0566 -0.0018 0.1684 0 -2 -3
H19 0.0975 -0.0047 0.3422 -4 -2 -6
H20 0.1791 0.1119 0.2334 -9 -5 6
H21 0.0604 0.3260 0.1304 -2371 -1039 352
H22 -0.1189 0.3568 0.1764 53 39 -13
H23 -0.1860 0.1800 0.0186 13 20 2
H24 -0.0763 0.1817 -0.2597 2 -10 7
H25 -0.2561 0.0460 -0.2370 7 -2 13
H26 -0.1974 -0.0345 -0.1081 -2 -1 -3
H27 -0.0134 -0.0366 -0.3392 -4 -4 -3
H28 0.1243 0.0432 -0.2632 -5 -6 6
H29 -0.1190 -0.2331 -0.2343 7 0 13
H30 -0.0942 -0.4239 -0.0805 -2 -8 6
H31 0.0891 -0.4261 0.0860 1 -3 3
H32 0.2470 -0.2358 0.0968 10 1 12
H33 0.2186 -0.0423 -0.0546 -5 -10 2

COC(=O)Cc1cccc(OO)c1:

atom x y z Fx Fy Fz
C1 0.1445 0.3196 0.1239 4754 -1385 3355
O2 0.1560 0.1772 0.1328 36 -142 5
C3 0.1701 0.1154 0.0145 8 35 -4
O4 0.1765 0.1734 -0.0909 -9 -3 45
C5 0.1719 -0.0346 0.0307 -10 11 28
C6 0.0309 -0.0878 0.0200 -17 -18 -45
C7 -0.0392 -0.1274 0.1331 29 21 31
C8 -0.1703 -0.1729 0.1210 -25 -5 3
C9 -0.2319 -0.1787 -0.0028 -18 -10 -21
C10 -0.1603 -0.1383 -0.1154 -9 -10 0
O11 -0.2312 -0.1476 -0.2330 -12 4 9
O12 -0.1497 -0.1087 -0.3448 7 21 -6
C13 -0.0299 -0.0933 -0.1059 19 10 35
H14 0.2345 0.3620 0.0802 74 -11 72
H15 0.0692 0.3434 0.0700 -4932 1516 -3517
H16 0.1315 0.3542 0.2258 78 -9 41
H17 0.2339 -0.0754 -0.0488 6 -3 -4
H18 0.2145 -0.0604 0.1273 0 -3 -6
H19 0.0081 -0.1224 0.2302 -3 -3 -10
H20 -0.2250 -0.2041 0.2089 5 -2 4
H21 -0.3334 -0.2139 -0.0141 17 3 2
H22 -0.1844 -0.0202 -0.3618 0 -20 -2
H23 0.0242 -0.0626 -0.1939 1 3 -12